Calculated electron affinities of radicals (gas phase, 298.15 K, from a machine-learned potential, ±0.4 kcal/mol)

radical	anion	electron affinity (kcal/mol)
[NH]CCCOC(F)(F)F	[NH-]CCCOC(F)(F)F	26.5
CC1CCN([S])C1	CC1CCN([S-])C1	28.3
O=C[C]1CCOC1	O=C[C-]1CCOC1	41.4
C=C(C)CC[CH]C=O	C=C(C)CC[CH-]C=O	41.9
CC(=O)O[N]CO	CC(=O)O[N-]CO	43.2
[CH2]C(=O)ONCO	[CH2-]C(=O)ONCO	54.3
CC(=O)ONC[O]	CC(=O)ONC[O-]	58.6
[O]OC(=O)CC(=O)O	O=C(O)CC(=O)O[O-]	74.4
CP(C)COB([O])O	CP(C)COB([O-])O	80.5
O=C(O)[CH]C(=O)OO	O=C(O)[CH-]C(=O)OO	82.9
[O]C(=O)C1(F)CO1	O=C([O-])C1(F)CO1	93.3
[O]C(=O)CC(=O)OO	O=C([O-])CC(=O)OO	104.9